Calculated reaction enthalpies from bond strengths (isolated molecules, 298.15 K, bond dissociation enthalpies in kJ/mol, ±2 kJ/mol):

CCCCCCCS + hydrogen bromide (Br) -> SCCBr + pentane (CCCCC): ΔH 15 kJ/mol
  broken: C-C in CCCCCCCS 368, Br-H in hydrogen bromide (Br) 365
  formed: C-Br in SCCBr 294, C-H in pentane (CCCCC) 424